Conformers, computed (gas phase, atoms numbered as in the SMILES, hydrogens last, ±0.4 kJ/mol)

**CN(C)/C=C\C=N/[SiH3]**

conformer: shape | relative energy (kJ/mol)
1: C1-N2-C4-C5 0°; C4-C5-C6-N7 176° | 0.00
2: C1-N2-C4-C5 29°; C4-C5-C6-N7 40° | 10.16
3: C1-N2-C4-C5 178°; C4-C5-C6-N7 39° | 10.51

**CN(C)/C=C\C=N\[SiH3]**

1: C1-N2-C4-C5 159°; C4-C5-C6-N7 179° | 0.00
2: C1-N2-C4-C5 -159°; C4-C5-C6-N7 -178° | 0.04

**C[S@](=O)c1cccc(N)c1**

1: C1-S2-C4-C5 -79°; C7-C8-N9-H17 -159° | 0.00
2: C1-S2-C4-C5 105°; C7-C8-N9-H17 -26° | 3.76